## Electron affinities of radicals (computed, isolated molecules, 298.15 K, ±0.6 kcal/mol)

radical: anion, electron affinity (kcal/mol)
CC(=O)O[C](N)C(=O)NCC1CC1: CC(=O)O[C-](N)C(=O)NCC1CC1, 34.0
[CH2]C(=O)OC(N)C(=O)NCC1CC1: [CH2-]C(=O)OC(N)C(=O)NCC1CC1, 52.3
[CH2]S(=O)(=O)CC=NCC(F)(F)F: [CH2-]S(=O)(=O)CC=NCC(F)(F)F, 61.8
CC(=O)OC(N)C(=O)[N]CC1CC1: CC(=O)OC(N)C(=O)[N-]CC1CC1, 70.6
CS(=O)(=O)[CH]C=NCC(F)(F)F: CS(=O)(=O)[CH-]C=NCC(F)(F)F, 72.4
COC(=O)c1cccc([N]C(=O)c2cccnn2)c1: COC(=O)c1cccc([N-]C(=O)c2cccnn2)c1, 77.5